**Reaction enthalpies from bond strengths, calculated (isolated molecules, 298.15 K, bond dissociation enthalpies in kcal/mol, ±0.5 kcal/mol)**

CC(C)(C)C(O)C(=O)OCCl + C → CCOC(=O)C(O)C(C)(C)C + Cl: ΔH -6.4 kcal/mol
  broken: C-Cl in CC(C)(C)C(O)C(=O)OCCl 82.8, C-H in C 104.7
  formed: C-C in CCOC(=O)C(O)C(C)(C)C 90.9, Cl-H in Cl 103.0